**Bonds broken and formed, calculated (gas phase, 298.15 K, bond dissociation enthalpies in kcal/mol, ±0.6 kcal/mol)**

CCc1ccc2cccc(Br)c2c1 + Cl -> ClCCc1ccc2cccc(Br)c2c1 + [H][H]
Broken: C-H in CCc1ccc2cccc(Br)c2c1 101.6, Cl-H in Cl 103.0
Formed: C-Cl in ClCCc1ccc2cccc(Br)c2c1 85.0, H-H in [H][H] 104.1
ΔH = 204.6 - 189.1 = 15.5 kcal/mol